Electron affinities of radicals (computed, isolated molecules, 298.15 K, ±0.4 kcal/mol)

radical: anion; electron affinity (kcal/mol)
CC(=C[O])C1CC1: CC(=C[O-])C1CC1; 35.0
C#C[CH]C#[N+][O-]: C#C[CH-]C#[N+][O-]; 44.7
[C]#CCC#[N+][O-]: [C-]#CCC#[N+][O-]; 81.4